# Calculated enthalpies of homolysis of COC(=O)CN(C=O)CCCl (isolated molecules, 298.15 K, ±0.5 kcal/mol)

{"bond": "C-O", "radicals_formed": "methyl radical, [CH3] + [O]C(=O)CN(C=O)CCCl", "enthalpy_of_homolysis_kcal_per_mol": 89.5}
{"bond": "C-O", "radicals_formed": "methoxy radical, C[O] + O=[C]CN(C=O)CCCl", "enthalpy_of_homolysis_kcal_per_mol": 100.3}
{"bond": "C-C", "radicals_formed": "CO[C]=O + [CH2]N(C=O)CCCl", "enthalpy_of_homolysis_kcal_per_mol": 85.5}
{"bond": "C-N", "radicals_formed": "[CH2]C(=O)OC + O=C[N]CCCl", "enthalpy_of_homolysis_kcal_per_mol": 89.7}
{"bond": "C-N", "radicals_formed": "COC(=O)C[N]CCCl + formyl radical, [CH]=O", "enthalpy_of_homolysis_kcal_per_mol": 95.1}
{"bond": "C-N", "radicals_formed": "COC(=O)C[N]C=O + [CH2]CCl", "enthalpy_of_homolysis_kcal_per_mol": 93.7}
{"bond": "C-C", "radicals_formed": "[CH2]N(C=O)CC(=O)OC + [CH2]Cl", "enthalpy_of_homolysis_kcal_per_mol": 82.5}
{"bond": "C-Cl", "radicals_formed": "[CH2]CN(C=O)CC(=O)OC + chlorine atom, [Cl]", "enthalpy_of_homolysis_kcal_per_mol": 84.3}
{"bond": "C-H", "radicals_formed": "[CH2]OC(=O)CN(C=O)CCCl + hydrogen atom, [H]", "enthalpy_of_homolysis_kcal_per_mol": 99.4}
{"bond": "C-H", "radicals_formed": "COC(=O)[CH]N(C=O)CCCl + hydrogen atom, [H]", "enthalpy_of_homolysis_kcal_per_mol": 85.4}
{"bond": "C-H", "radicals_formed": "COC(=O)CN([C]=O)CCCl + hydrogen atom, [H]", "enthalpy_of_homolysis_kcal_per_mol": 94.3}
{"bond": "C-H", "radicals_formed": "COC(=O)CN([CH]CCl)C=O + hydrogen atom, [H]", "enthalpy_of_homolysis_kcal_per_mol": 91.5}
{"bond": "C-H", "radicals_formed": "COC(=O)CN(C=O)C[CH]Cl + hydrogen atom, [H]", "enthalpy_of_homolysis_kcal_per_mol": 97.4}